Electron affinities of radicals, computed (isolated molecules, 298.15 K, ±0.5 kcal/mol):

radical	anion	electron affinity (kcal/mol)
C#C[CH]C(=O)C=CCN(C)C	C#C[CH-]C(=O)C=CCN(C)C	52.7
[C]#CCC(=O)C=CCN(C)C	[C-]#CCC(=O)C=CCN(C)C	76.8